Enthalpies of isomers (calculated, gas phase, 298.15 K)

**C10H16N4O (±0.03 eV)**

| isomer | enthalpy above the lowest of these (eV) |
| --- | --- |
| CN[C@H]1CC[C@@H]([C@@H](O)c2ccnnn2)C1 | 1.797 |
| CCO[C@H]1Cc2nc(C)nnc2[C@H]1NC | 1.329 |
| c1nc(NC[C@H]2C[C@@H]3COCC[C@H]23)n[nH]1 | 1.141 |
| CN(CNO)c1ncc2c(n1)CCCC2 | 0.990 |
| O=C(N[C@H]1CCCNCC1)n1cccn1 | 0.000 |

**C15H24N4OS (±0.013 eV)**

| isomer | enthalpy above the lowest of these (eV) |
| --- | --- |
| CSc1cnnc(CN[C@H]2CC[C@@H]3CCC[C@@H]3CCO2)n1 | 0.316 |
| CSc1cnnc(CN[C@H]2CC[C@H]3CCC[C@@H]3CCO2)n1 | 0.189 |
| CSc1cnnc(CN[C@H]2CC[C@H]3CCC[C@H]3CCO2)n1 | 0.151 |
| CSc1cnnc(CN[C@H]2CC[C@@H]3CCC[C@H]3CCO2)n1 | 0.000 |

**C11H13NO (±0.02 eV)**

| isomer | enthalpy above the lowest of these (eV) |
| --- | --- |
| c1cc2c(cn1)O[C@H]1CC[C@H]1CC2 | 1.096 |
| O=C(C[C@H]1CCN1)c1ccccc1 | 0.969 |
| CC(C)(C)c1ccc(O)cc1C#N | 0.000 |

**C7H14O (±0.008 eV)**

| isomer | enthalpy above the lowest of these (eV) |
| --- | --- |
| CC(C)C/C=C\CO | 0.064 |
| CC(C)C/C=C/CO | 0.000 |

**C4H6N4OS (±0.009 eV)**

| isomer | enthalpy above the lowest of these (eV) |
| --- | --- |
| NCO/N=C/c1nncs1 | 0.013 |
| NCO/N=C\c1nncs1 | 0.000 |

**C9H11F3O (±0.01 eV)**

| isomer | enthalpy above the lowest of these (eV) |
| --- | --- |
| OCC[C@@H]1C=C[C@@H](C(F)(F)F)C=C1 | 0.033 |
| OCC[C@@H]1C=C[C@H](C(F)(F)F)C=C1 | 0.000 |

**C6H13NO3 (±0.009 eV)**

| isomer | enthalpy above the lowest of these (eV) |
| --- | --- |
| OC[C@H]1COC[C@@H](NO)C1 | 0.012 |
| OC[C@H]1COC[C@H](NO)C1 | 0.000 |

**C8H11BN2O2 (±0.01 eV)**

| isomer | enthalpy above the lowest of these (eV) |
| --- | --- |
| Nc1ccc(C/N=C\B(O)O)cc1 | 0.344 |
| Nc1ccc(C/N=C/B(O)O)cc1 | 0.000 |